## Enthalpies of isomers, computed (isolated molecules, 298.15 K)

### C10H12ClNO (±1 kJ/mol)

isomer                            enthalpy above the lowest of these (kJ/mol)
Nc1ccc([C@@H](Cl)C[C@@H]2CO2)cc1  0.0
Nc1ccc([C@@H](Cl)C[C@H]2CO2)cc1   0.8

### C12H12F2 (±1 kJ/mol)

isomer                    enthalpy above the lowest of these (kJ/mol)
C=CC/C=C\c1cccc(C(F)F)c1  4.0
C=CC/C=C/c1cccc(C(F)F)c1  0.0

### C11H25N2O4PS (±1.2 kJ/mol)

isomer                                            enthalpy above the lowest of these (kJ/mol)
CO[C@@H]1CCC[C@H](O[C@@H](CS(N)(=O)=O)P(C)C)CN1   0.6
CO[C@@H]1CCC[C@H](O[C@H](CS(N)(=O)=O)P(C)C)CN1    8.0
CO[C@@H]1CCC[C@@H](O[C@@H](CS(N)(=O)=O)P(C)C)CN1  10.2
CO[C@@H]1CCC[C@@H](O[C@H](CS(N)(=O)=O)P(C)C)CN1   0.0

### C8H13Cl (±0.8 kJ/mol)

isomer                    enthalpy above the lowest of these (kJ/mol)
Cl[C@@H]1CCC[C@H]1C1CC1   1.5
Cl[C@@H]1CCC[C@@H]1C1CC1  0.0

### C11H15NS (±1 kJ/mol)

isomer                      enthalpy above the lowest of these (kJ/mol)
C=C[C@@H](N/C=C\CC)c1cccs1  0.4
C=C[C@@H](N/C=C/CC)c1cccs1  0.0

### C9H13ClN2O (±2 kJ/mol)

isomer                                  enthalpy above the lowest of these (kJ/mol)
C#C[C@@]1(Cl)CCC[C@@H](/C=N\O)[C@@H]1N  330.5
CC[C@@](C)(CO)c1cnc(Cl)cn1              66.3
Nc1ccc([C@@](N)(O)CCCl)cc1              0.0

### C17H27NO6 (±4 kJ/mol)

isomer                                                                enthalpy above the lowest of these (kJ/mol)
CCO[C@@H]1OC[C@@H]2C[C@](C)(C(C)=O)[C@@H]3CC[C@H]3O[C@@]2(NC(C)=O)O1  0.0
CCO[C@@H]1C[C@@H]2[C@@H](OC(=O)[C@]3(OC)CO[C@@H](NC=O)C3)C[C@]2(C)C1  27.2

### C8H14O2 (±0.8 kJ/mol)

isomer                       enthalpy above the lowest of these (kJ/mol)
COC(=O)[C@@H]1CC[C@H](C)C1   0.0
COC(=O)[C@@H]1CC[C@@H](C)C1  0.0